Proton affinities (calculated, gas phase, 298.15 K, from a machine-learned potential, ±3 kJ/mol)

**COCCC(=O)NCc1ccc(C(F)(F)F)cc1**

ion formed                         atom  proton affinity (kJ/mol)
COCCC(=[OH+])NCc1ccc(C(F)(F)F)cc1  O     926.1

**CCN1CCC2(Cl)OCCC(O)C2(N)C1**

ion formed                       atom  proton affinity (kJ/mol)
CCN1CCC2(Cl)OCCC(O)C2([NH3+])C1  N     965.0
CC[NH+]1CCC2(Cl)OCCC(O)C2(N)C1   N     963.2

**COC(=O)c1cc2ccc(C(C)(C)C)cc2o1**

ion formed                          atom  proton affinity (kJ/mol)
COC(=[OH+])c1cc2ccc(C(C)(C)C)cc2o1  O     877.9
C[OH+]C(=O)c1cc2ccc(C(C)(C)C)cc2o1  O     786.2